Proton affinity by substituent, calculated (gas phase, 298.15 K, ±0.6 kcal/mol)

substituent: molecule | product | proton affinity (kcal/mol)
cyano: N#CN1CCOC(c2ccccc2)C1 | N#CN1CC[OH+]C(c2ccccc2)C1 | 190.4
fluoro: FN1CCOC(c2ccccc2)C1 | FN1CC[OH+]C(c2ccccc2)C1 | 194.0
formyl: O=CN1CCOC(c2ccccc2)C1 | O=CN1CC[OH+]C(c2ccccc2)C1 | 195.1
bromo: BrN1CCOC(c2ccccc2)C1 | BrN1CC[OH+]C(c2ccccc2)C1 | 196.5
carboxy: O=C(O)N1CCOC(c2ccccc2)C1 | O=C(O)N1CC[OH+]C(c2ccccc2)C1 | 197.0
chloro: ClN1CCOC(c2ccccc2)C1 | ClN1CC[OH+]C(c2ccccc2)C1 | 197.5
acetyl: CC(=O)N1CCOC(c2ccccc2)C1 | CC(=O)N1CC[OH+]C(c2ccccc2)C1 | 197.5
ethynyl: C#CN1CCOC(c2ccccc2)C1 | C#CN1CC[OH+]C(c2ccccc2)C1 | 197.6
acetoxy: CC(=O)ON1CCOC(c2ccccc2)C1 | CC(=O)ON1CC[OH+]C(c2ccccc2)C1 | 198.9
methoxycarbonyl: COC(=O)N1CCOC(c2ccccc2)C1 | COC(=O)N1CC[OH+]C(c2ccccc2)C1 | 199.1
methylthio: CSN1CCOC(c2ccccc2)C1 | CSN1CC[OH+]C(c2ccccc2)C1 | 200.5
hydroxy: ON1CCOC(c2ccccc2)C1 | ON1CC[OH+]C(c2ccccc2)C1 | 200.9
methyl: CN1CCOC(c2ccccc2)C1 | CN1CC[OH+]C(c2ccccc2)C1 | 200.9
methoxy: CON1CCOC(c2ccccc2)C1 | CON1CC[OH+]C(c2ccccc2)C1 | 201.9
H: c1ccc(C2CNCCO2)cc1 | c1ccc(C2CNCC[OH+]2)cc1 | 202.9
ethyl: CCN1CCOC(c2ccccc2)C1 | CCN1CC[OH+]C(c2ccccc2)C1 | 203.2
cyclopropyl: c1ccc(C2CN(C3CC3)CCO2)cc1 | c1ccc(C2CN(C3CC3)CC[OH+]2)cc1 | 203.3
aminomethyl: NCN1CCOC(c2ccccc2)C1 | NCN1CC[OH+]C(c2ccccc2)C1 | 203.9
tert-butyl: CC(C)(C)N1CCOC(c2ccccc2)C1 | CC(C)(C)N1CC[OH+]C(c2ccccc2)C1 | 204.8
phenyl: c1ccc(C2CN(c3ccccc3)CCO2)cc1 | c1ccc(C2CN(c3ccccc3)CC[OH+]2)cc1 | 206.7